Geometry (computed, isolated molecules, Å, at the energy minimum)

C=C[C@@H]1CCC[C@H]1OC(C)=O, C9H14O2:

Rotational constants (GHz): 1.600, 0.836, 0.615

25
C=C[C@@H]1CCC[C@H]1OC(C)=O
H -3.10 -2.67 0.98
H 0.16 4.00 2.01
O 0.94 1.24 0.46
C 0.22 2.00 1.30
H -1.12 0.53 -0.55
C -2.38 -2.26 0.29
C 1.17 -0.80 -1.77
O -0.64 1.57 2.02
H 1.25 0.21 -2.16
H -2.23 -2.79 -0.64
C -0.71 -0.45 -0.28
H 0.58 -0.49 1.51
H -0.35 -2.26 -1.41
C -1.72 -1.14 0.59
C 0.62 -0.17 0.47
H 1.69 3.54 1.22
H -0.93 -0.94 -2.41
C 0.61 3.45 1.19
H 1.79 -1.89 -0.02
H 2.68 -0.38 -0.20
H 1.70 -1.47 -2.45
C -0.29 -1.19 -1.57
H 0.26 3.84 0.24
C 1.71 -0.85 -0.35
H -1.91 -0.64 1.53

C=C[C@@H]1CCC[C@H]1S(C)(=O)=O, C8H14O2S:

Rotational constants (GHz): 1.268, 0.904, 0.629

25
C=C[C@@H]1CCC[C@H]1S(C)(=O)=O
C -0.69 0.63 1.72
S 0.31 0.76 -1.85
H -1.55 1.84 -0.87
C -1.90 1.16 1.94
C 0.84 -2.29 -0.06
H 1.43 -3.16 0.21
H -2.08 1.83 2.77
H 2.59 -1.03 0.15
C -0.37 -0.32 0.62
H -1.03 2.55 -2.42
H -1.24 -0.45 -0.02
O 1.48 1.24 -2.54
C 0.06 -1.71 1.12
H 2.07 -1.18 -1.52
H 0.71 -1.60 1.99
O -0.52 -0.23 -2.48
C 1.72 -1.11 -0.49
H -2.74 0.92 1.30
C -0.70 2.16 -1.47
C 0.83 0.14 -0.26
H 0.13 0.88 2.39
H -0.80 -2.31 1.42
H 1.39 0.95 0.19
H 0.16 -2.56 -0.86
H -0.10 2.89 -0.94

C=C[C@@H]1CCC[C@H]1SC, C8H14S:

Rotational constants (GHz): 1.983, 0.987, 0.740

23
C=C[C@@H]1CCC[C@H]1SC
H 4.15 -0.66 -0.95
H -2.03 0.98 0.39
H -3.36 -0.55 -0.67
H -3.14 -1.64 -2.14
C -1.42 -1.33 -0.97
S 1.98 -1.07 -0.10
C -0.71 -0.72 0.19
C -2.71 -1.16 -1.27
H 3.39 0.86 -0.45
H 2.92 0.09 -1.99
H -0.73 1.95 2.26
C -1.49 0.29 1.04
H 0.35 2.18 0.11
H -0.39 -1.53 0.86
H 0.04 0.39 2.55
H -2.22 -0.19 1.69
C 0.57 0.05 -0.24
H 1.65 1.46 1.06
H 0.49 0.34 -1.28
C 0.64 1.29 0.68
C 3.22 -0.09 -0.96
H -0.81 -1.97 -1.60
C -0.39 1.03 1.78

C=C[C@@H]1CCC[C@@H]1c1ccccc1, C13H16:

Rotational constants (GHz): 1.166, 0.663, 0.503

29
C=C[C@@H]1CCC[C@@H]1c1ccccc1
H 0.31 1.99 0.34
C -0.80 0.43 1.32
H 1.53 1.29 3.01
H 1.28 -0.97 2.69
H -0.33 -1.68 1.17
H -0.25 2.45 1.94
C -3.26 0.56 0.90
C 0.16 1.63 1.36
C 0.37 -0.77 -0.60
H -0.98 -2.17 -3.39
H 2.28 -0.87 1.26
C 1.46 1.06 1.95
C -0.31 -1.57 -2.79
H -4.10 0.74 0.25
H 2.08 0.53 -0.62
C 1.56 -0.09 -2.59
H -3.48 0.31 1.93
H 0.84 -0.87 -4.46
H -1.13 0.21 2.34
C -0.48 -1.54 -1.41
C 1.39 -0.47 1.73
C 1.40 -0.06 -1.21
H 2.34 1.50 1.47
H 2.37 0.48 -3.05
H -1.27 -2.10 -0.95
C 0.13 -0.74 0.89
C -2.00 0.65 0.47
C 0.71 -0.85 -3.39
H -1.82 0.91 -0.57